Computed enthalpies of isomers (gas phase, 298.15 K):

C13H13F3 (±0.3 kcal/mol):

isomer,enthalpy above the lowest of these (kcal/mol)
Cc1ccc(/C(=C/C(F)(F)F)C2CC2)cc1,0.0
Cc1ccc(/C(=C\C(F)(F)F)C2CC2)cc1,0.1

C8H16O4S (±0.6 kcal/mol):

isomer,enthalpy above the lowest of these (kcal/mol)
CC(C)(C)COC(=O)CS(C)(=O)=O,0.0
COC(=O)CCCCCS(C)(=O)=O,1.8
CC(C)(C)CC(=O)COS(C)(=O)=O,7.0

C11H10N2 (±0.6 kcal/mol):

isomer,enthalpy above the lowest of these (kcal/mol)
CCc1cc2cccc(C#N)c2[nH]1,0.0
Nc1ccc(-c2ccncc2)cc1,2.3
Cc1ccc(-c2ncccn2)cc1,2.3
Cc1ccc(-c2ccncn2)cc1,3.4
c1ccc(Cc2ccncn2)cc1,7.5
C#Cc1cccc2cc(CN)[nH]c12,37.5

C8H9NO3 (±0.2 kcal/mol):

isomer,enthalpy above the lowest of these (kcal/mol)
CO[C@@H]1NC(=O)[C@H]1c1ccco1,0.0
CO[C@@H]1NC(=O)[C@@H]1c1ccco1,0.9

C9H14N4O5S2 (±0.9 kcal/mol):

isomer,enthalpy above the lowest of these (kcal/mol)
COC(=O)[C@@H]1CNC[C@@](O)(S(=O)(=O)Nc2cnsn2)C1,0.0
NS(=O)(=O)c1nnc(OC[C@@H]2CCCSC2)n1C(=O)O,11.5
CO[C@@H]1[C@@H](C(=O)Nc2snnc2O)CC[C@H]1S(N)(=O)=O,13.6

C14H20ClN5O (±0.3 kcal/mol):

isomer,enthalpy above the lowest of these (kcal/mol)
C[C@@](CCN)(c1cc(Cl)ccn1)[C@H](N)OCc1ncc[nH]1,0.0
C[C@@](CCN)(c1cc(Cl)ccn1)[C@@H](N)OCc1ncc[nH]1,0.9